**Bond dissociation enthalpy by substituent (calculated, isolated molecules, 298.15 K, from a machine-learned potential, ±0.02 eV)**

substituent: molecule | product | bond dissociation enthalpy (eV)
H: CC(=O)N(C)CCC#N | [CH2]N(CCC#N)C(C)=O + [H] | 4.028
acetoxy: CC(=O)OCC(=O)N(C)CCC#N | [CH2]N(CCC#N)C(=O)COC(C)=O + [H] | 4.054
4-nitrophenyl: CN(CCC#N)C(=O)Cc1ccc([N+](=O)[O-])cc1 | [CH2]N(CCC#N)C(=O)Cc1ccc([N+](=O)[O-])cc1 + [H] | 4.057
4-methylphenyl: Cc1ccc(CC(=O)N(C)CCC#N)cc1 | [CH2]N(CCC#N)C(=O)Cc1ccc(C)cc1 + [H] | 4.060
2-oxopropyl: CC(=O)CCC(=O)N(C)CCC#N | [CH2]N(CCC#N)C(=O)CCC(C)=O + [H] | 4.101